Bonds broken and formed (computed, isolated molecules, 298.15 K, bond dissociation enthalpies in kJ/mol, ±2 kJ/mol)

O=[N+]([O-])CC=CCC(F)(F)F + hydrogen bromide (Br) → O=[N+]([O-])CBr + C=CCC(F)(F)F
Broken: C-C in O=[N+]([O-])CC=CCC(F)(F)F 422.2, Br-H in hydrogen bromide (Br) 364.7
Formed: C-Br in O=[N+]([O-])CBr 265.3, C-H in C=CCC(F)(F)F 467.1
ΔH = 786.9 - 732.4 = 54.5 kJ/mol